Computed conformers of CO[C@@](O)(C[N+](=O)[O-])OC(C)=O (gas phase, atoms numbered as in the SMILES, hydrogens last, ±0.1 kcal/mol)

{"conformer": "1", "shape": "C1-O2-C3-O4 57°; O2-C3-O4-H16 -171°; O2-C3-C5-N6 67°; C3-C5-N6-O7 -98°; O2-C3-O9-C10 177°; hydrogen bond O4-H···O12 1.91 Å", "energy_above_the_lowest_kcal_per_mol": 0.00}
{"conformer": "2", "shape": "C1-O2-C3-O4 51°; O2-C3-O4-H16 -165°; O2-C3-C5-N6 173°; C3-C5-N6-O7 90°; O2-C3-O9-C10 163°; hydrogen bond O4-H···O12 1.81 Å", "energy_above_the_lowest_kcal_per_mol": 1.78}
{"conformer": "3", "shape": "C1-O2-C3-O4 51°; O2-C3-O4-H16 80°; O2-C3-C5-N6 -58°; C3-C5-N6-O7 130°; O2-C3-O9-C10 -177°; hydrogen bond O4-H···O8 1.95 Å", "energy_above_the_lowest_kcal_per_mol": 1.83}
{"conformer": "4", "shape": "C1-O2-C3-O4 -54°; O2-C3-O4-H16 -64°; O2-C3-C5-N6 49°; C3-C5-N6-O7 -89°; O2-C3-O9-C10 71°; hydrogen bond O4-H···O12 1.90 Å", "energy_above_the_lowest_kcal_per_mol": 2.12}
{"conformer": "5", "shape": "C1-O2-C3-O4 56°; O2-C3-O4-H16 -92°; O2-C3-C5-N6 -172°; C3-C5-N6-O7 116°; O2-C3-O9-C10 106°; hydrogen bond O4-H···O12 1.74 Å", "energy_above_the_lowest_kcal_per_mol": 3.25}